Calculated positions (Å), relaxed molecules. Atoms in the order of the SMILES, hydrogens last

21
C7H10N4
N -3.338 -1.967 1.249
C -2.427 -1.274 1.083
C -1.281 -0.395 0.840
C -1.623 0.659 -0.220
C -0.421 1.558 -0.480
C 0.801 0.743 -0.888
C 1.128 -0.298 0.175
N 2.256 -1.166 -0.229
N 3.328 -0.565 -0.344
N 4.361 -0.115 -0.475
C -0.054 -1.216 0.428
H -1.063 0.115 1.783
H -2.482 1.243 0.107
H -1.910 0.146 -1.139
H -0.194 2.132 0.423
H -0.663 2.282 -1.258
H 0.608 0.222 -1.829
H 1.661 1.397 -1.046
H 1.391 0.211 1.110
H -0.277 -1.767 -0.489
H 0.196 -1.945 1.197

Bonds of each atom but hydrogen, with their lengths:
N1: C2 1.157
C2: N1 1.157, C3 1.465
C3: C2 1.465, C4 1.533, C11 1.533, H12 1.094
C4: C3 1.533, C5 1.523, H13 1.089, H14 1.091
C5: C4 1.523, C6 1.524, H15 1.094, H16 1.090
C6: C5 1.524, C7 1.523, H17 1.093, H18 1.092
C7: C6 1.523, N8 1.480, C11 1.518, H19 1.097
N8: C7 1.480, N9 1.234
N9: N8 1.234, N10 1.134
N10: N9 1.134
C11: C3 1.533, C7 1.518, H20 1.093, H21 1.089

Double bonds: N8=N9, N9=N10
Triple bond: N1#C2

SMILES: N#C[C@@H]1CCC[C@H](N=[N+]=[N-])C1


26
C10H14N2
C 1.692 -1.697 -1.680
N 2.012 -0.354 -1.230
C 1.566 0.078 -0.121
C 1.927 1.487 0.308
N 2.606 2.314 -0.666
C 0.694 -0.665 0.865
C -0.778 -0.350 0.702
C -1.340 -0.126 -0.554
C -2.701 0.123 -0.688
C -3.521 0.155 0.434
C -2.969 -0.060 1.693
C -1.608 -0.308 1.823
H 2.544 -2.351 -1.488
H 0.803 -2.136 -1.222
H 1.545 -1.672 -2.757
H 2.552 1.400 1.204
H 1.012 1.988 0.635
H 1.964 2.526 -1.420
H 3.334 1.760 -1.101
H 1.001 -0.381 1.873
H 0.851 -1.741 0.783
H -0.708 -0.137 -1.433
H -3.120 0.294 -1.669
H -4.579 0.349 0.331
H -3.596 -0.029 2.572
H -1.183 -0.472 2.805

Bonds of each atom but hydrogen, with their lengths:
C1: N2 1.452, H13 1.091, H14 1.092, H15 1.087
N2: C1 1.452, C3 1.271
C3: N2 1.271, C4 1.516, C6 1.511
C4: C3 1.516, N5 1.447, H16 1.096, H17 1.093
N5: C4 1.447, H18 1.013, H19 1.013
C6: C3 1.511, C7 1.514, H20 1.091, H21 1.090
C7: C6 1.514, C8 1.394, C12 1.395
C8: C7 1.394, C9 1.390, H22 1.083
C9: C8 1.390, C10 1.390, H23 1.080
C10: C9 1.390, C11 1.391, H24 1.081
C11: C10 1.391, C12 1.390, H25 1.080
C12: C7 1.395, C11 1.390, H26 1.083

Double bond: N2=C3
Aromatic bonds: C7:C8, C7:C12, C8:C9, C9:C10, C10:C11, C11:C12

SMILES: C/N=C(/CN)Cc1ccccc1